Geometry, computed (gas phase, Å, at the energy minimum):

11
C5H3BrFN
H -1.77 0.47 1.75
C -0.50 0.76 -1.23
F 1.47 -0.14 -2.16
Br 0.39 -1.26 2.80
C 0.96 -0.63 0.08
H 1.86 -1.23 0.18
N -1.34 0.92 -0.22
C -1.07 0.33 0.94
H -0.73 1.25 -2.17
C 0.65 -0.01 -1.11
C 0.07 -0.45 1.13

Structure: Fc1cncc(Br)c1

24
C12H10FN
C -0.69 2.22 -2.66
H -2.26 1.82 0.31
C 0.55 1.70 -2.32
C 0.02 0.72 1.31
H -0.87 2.60 -3.66
C -0.08 -3.00 0.74
C -0.23 1.25 -0.08
C 0.77 1.21 -1.04
C -1.47 1.78 -0.43
C -1.70 2.27 -1.71
H 2.13 -0.53 2.51
H -2.67 2.67 -1.97
N 1.83 -2.51 2.05
H 1.34 -4.44 1.47
C 1.48 -1.22 1.99
H 0.83 1.27 1.78
C 1.06 -3.40 1.43
C 0.36 -0.75 1.32
H 1.74 0.79 -0.79
F -0.82 -3.94 0.13
C -0.45 -1.68 0.67
H -1.33 -1.38 0.11
H -0.87 0.89 1.92
H 1.34 1.66 -3.06

Structure: Fc1cncc(Cc2ccccc2)c1

11
C5H3ClFN
Cl -0.41 2.51 1.49
C 0.10 -0.31 -1.23
F 0.18 -0.44 -2.56
N 0.15 -1.36 0.90
C 0.22 -1.44 -0.43
C -0.10 0.94 -0.68
C -0.17 1.00 0.70
H -0.19 1.82 -1.30
H 0.38 -2.41 -0.87
C -0.05 -0.17 1.45
H -0.10 -0.12 2.53

Structure: Fc1cncc(Cl)c1

12
C6H3BrN2
H -2.13 0.18 -1.89
H -0.12 -1.45 1.53
N 2.92 0.27 2.01
C 0.73 1.05 -0.61
C 0.84 0.17 0.47
Br -2.68 -1.95 0.07
C -1.26 -0.74 -0.16
C 1.99 0.22 1.32
N -0.32 1.05 -1.44
C -1.29 0.17 -1.21
H 1.51 1.77 -0.80
C -0.18 -0.75 0.70

Structure: N#Cc1cncc(Br)c1

12
C6H3ClN2
H -1.01 -1.25 1.85
C -1.29 -0.21 -1.22
C 0.48 -0.07 0.84
C -0.10 0.49 -1.39
N 2.09 -0.01 2.86
C -0.73 -0.75 0.93
C 0.81 0.57 -0.36
C 1.37 -0.04 1.96
Cl 0.23 1.26 -2.90
N -1.60 -0.82 -0.08
H -2.00 -0.27 -2.02
H 1.74 1.10 -0.47

Structure: N#Cc1cncc(Cl)c1

14
C6H5N3
C 0.19 -0.62 1.44
H -1.87 -2.10 -0.59
H 1.72 2.19 0.76
N -1.62 -0.19 -3.51
H 0.53 -0.76 2.46
C 0.69 0.44 0.68
N -0.70 -1.51 1.00
H 0.57 1.36 -1.27
C -0.71 -0.36 -1.09
H 1.69 1.34 2.20
N 1.66 1.28 1.19
C -1.15 -1.38 -0.25
C 0.22 0.57 -0.62
C -1.21 -0.27 -2.43

Structure: N#Cc1cncc(N)c1